Calculated conformers of C=C[C@@H](N=C=O)c1ccc(C)cc1 (gas phase, atoms numbered as in the SMILES, hydrogens last, machine-learned potential, ±0.1 kcal/mol):

conformer: shape, relative energy (kcal/mol)
1: C1-C2-C3-N4 -4°; C2-C3-N4-C5 133°; C2-C3-C7-C8 129°, 0.00
2: C1-C2-C3-N4 117°; C2-C3-N4-C5 -36°; C2-C3-C7-C8 -113°, 0.53
3: C1-C2-C3-N4 -136°; C2-C3-N4-C5 138°; C2-C3-C7-C8 107°, 0.89
4: C1-C2-C3-N4 124°; C2-C3-N4-C5 -161°; C2-C3-C7-C8 80°, 1.35